**Reaction enthalpies from bond strengths (computed, gas phase, 298.15 K, bond dissociation enthalpies in kJ/mol, ±2 kJ/mol)**

CC(=O)CC#CCCO + ClCl → CC(=O)CC#CCCl + OCCl
Broken: C-C in CC(=O)CC#CCCO 325.2, Cl-Cl in ClCl 242.0
Formed: C-Cl in CC(=O)CC#CCCl 292.9, C-Cl in OCCl 348.1
ΔH = 567.2 - 641.0 = -73.8 kJ/mol

C=CCOC=O + CCl → C=CCOC + O=CCl
Broken: O-C in C=CCOC=O 418.2, C-Cl in CCl 349.7
Formed: O-C in C=CCOC 351.0, C-Cl in O=CCl 347.1
ΔH = 767.9 - 698.1 = 69.8 kJ/mol

CC(O)CON=O + ClCl → O=NOCC(O)Cl + CCl
Broken: C-C in CC(O)CON=O 367.6, Cl-Cl in ClCl 242.0
Formed: C-Cl in O=NOCC(O)Cl 342.5, C-Cl in CCl 349.7
ΔH = 609.6 - 692.2 = -82.6 kJ/mol

FC1CCCC1Cl + CCl → C + FC1CC(Cl)CC1Cl
Broken: H-C in FC1CCCC1Cl 408.2, C-Cl in CCl 349.7
Formed: H-C in C 438.0, C-Cl in FC1CC(Cl)CC1Cl 338.6
ΔH = 757.9 - 776.6 = -18.7 kJ/mol